Relaxed molecules: calculated positions (Å); atoms in no particular order

C1: at (2.678, 0.906, -1.612)
H2: at (4.495, 0.544, -2.439)
C3: at (-0.850, -0.937, 2.355)
H4: at (4.345, 2.054, -1.761)
C5: at (-3.413, -0.223, 0.575)
N6: at (-1.075, -0.902, 1.026)
O7: at (-3.838, -0.296, 1.833)
H8: at (-2.162, 1.070, -1.472)
H9: at (0.966, -1.251, 3.389)
O10: at (-1.519, -0.265, 3.141)
C11: at (0.510, 1.686, -0.878)
C12: at (0.715, -0.481, -1.855)
C13: at (1.871, 1.894, -1.038)
H14: at (0.751, -2.364, 2.023)
H15: at (-0.185, -2.575, 3.519)
H16: at (-0.419, -1.370, 0.424)
H17: at (2.689, -1.061, -2.470)
N18: at (4.057, 1.090, -1.717)
H19: at (0.271, -1.408, -2.196)
C20: at (-1.923, 0.113, 0.409)
H21: at (-3.081, -0.163, 2.446)
C22: at (-0.096, 0.495, -1.282)
H23: at (-1.884, -0.646, -1.590)
C24: at (0.245, -1.847, 2.835)
H25: at (-1.742, 1.055, 0.937)
C26: at (-1.566, 0.255, -1.067)
O27: at (-4.147, -0.386, -0.361)
H28: at (-0.092, 2.471, -0.436)
H29: at (2.317, 2.826, -0.716)
C30: at (2.082, -0.286, -2.019)

Bonds of each atom but hydrogen, with their lengths:
C1: C13 1.399, N18 1.395, C30 1.393
C3: N6 1.348, O10 1.232, C24 1.503
C5: O7 1.330, C20 1.536, O27 1.201
N6: C3 1.348, H16 1.006, C20 1.459
O7: C5 1.330, H21 0.983
O10: C3 1.232
C11: C13 1.386, C22 1.396, H28 1.084
C12: H19 1.083, C22 1.392, C30 1.391
C13: C1 1.399, C11 1.386, H29 1.082
N18: C1 1.395, H2 1.006, H4 1.007
C20: C5 1.536, N6 1.459, H25 1.095, C26 1.525
C22: C11 1.396, C12 1.392, C26 1.505
C24: C3 1.503, H9 1.087, H14 1.088, H15 1.088
C26: H8 1.088, C20 1.525, C22 1.505, H23 1.089
O27: C5 1.201
C30: C1 1.393, C12 1.391, H17 1.083

Double bonds: C3=O10, C5=O27
Aromatic bonds: C1:C13, C1:C30, C11:C13, C11:C22, C12:C22, C12:C30

C20 [C@@H]: H25, C26, C5 clockwise seen from N6

SMILES: CC(=O)N[C@@H](Cc1ccc(N)cc1)C(=O)O

Atoms in the order of the SMILES: C24, C3, O10, N6, C20, C26, C22, C12, C30, C1, N18, C13, C11, C5, O27, O7

H1: at (-1.852, 1.254, 0.043)
H2: at (0.358, -1.255, 1.993)
H3: at (0.121, 1.399, -1.565)
C4: at (2.342, -0.119, -0.210)
H5: at (2.413, 0.419, -1.142)
H6: at (0.252, 1.846, 1.170)
C7: at (-2.299, -0.711, -1.698)
C8: at (0.261, 1.125, 0.348)
C9: at (1.231, -0.601, 1.959)
H10: at (1.125, 0.113, 2.778)
O11: at (-1.045, -0.164, -2.119)
C12: at (-1.189, -0.609, -0.755)
O13: at (0.504, 1.877, -0.823)
H14: at (3.112, -0.842, 0.024)
C15: at (-1.128, 0.475, 0.282)
H16: at (2.113, -1.208, 2.148)
H17: at (-3.109, 0.005, -1.634)
H18: at (-2.539, -1.666, -2.143)
C19: at (1.344, 0.111, 0.642)
H20: at (-1.396, 0.054, 1.252)
H21: at (-0.617, -1.506, -0.549)

Bonds of each atom but hydrogen, with their lengths:
C4: H5 1.078, H14 1.082, C19 1.332
C7: O11 1.431, C12 1.460, H17 1.083, H18 1.081
C8: H6 1.093, O13 1.413, C15 1.535, C19 1.512
C9: H2 1.091, H10 1.092, H16 1.087, C19 1.501
O11: C7 1.431, C12 1.442
C12: C7 1.460, O11 1.442, C15 1.501, H21 1.084
O13: H3 0.962, C8 1.413
C15: H1 1.090, C8 1.535, C12 1.501, H20 1.091
C19: C4 1.332, C8 1.512, C9 1.501

Double bond: C4=C19

C8 [C@@H]: H6, O13, C15 clockwise seen from C19

SMILES: C=C(C)[C@@H](O)C[C@H]1CO1

Atoms in the order of the SMILES: C4, C19, C9, C8, O13, C15, C12, C7, O11

H1: at (1.761, -0.450, 1.844)
H2: at (-1.385, 0.737, 1.022)
C3: at (-2.034, -0.334, -1.480)
C4: at (2.111, 1.612, 1.461)
F5: at (2.230, 2.460, 0.362)
C6: at (-1.422, -1.400, -0.594)
C7: at (0.041, -1.179, -0.242)
H8: at (1.699, -1.218, -1.283)
H9: at (-2.633, 1.521, -1.221)
H10: at (3.071, 1.612, 1.975)
H11: at (2.485, -0.104, 0.271)
H12: at (0.260, 0.941, -0.397)
H13: at (-2.936, -0.722, -1.955)
O14: at (0.764, -1.333, -1.460)
H15: at (-2.012, -1.483, 0.318)
O16: at (-2.376, 0.790, -0.658)
C17: at (0.340, 0.185, 0.389)
O18: at (-0.562, 0.467, 1.445)
H19: at (0.335, -1.959, 0.471)
H20: at (-1.328, -0.037, -2.258)
H21: at (1.341, 2.022, 2.111)
H22: at (-1.481, -2.357, -1.114)
C23: at (1.733, 0.230, 0.990)

Bonds of each atom but hydrogen, with their lengths:
C3: C6 1.515, H13 1.091, O16 1.434, H20 1.092
C4: F5 1.393, H10 1.089, H21 1.088, C23 1.508
F5: C4 1.393
C6: C3 1.515, C7 1.521, H15 1.089, H22 1.091
C7: C6 1.521, O14 1.425, C17 1.532, H19 1.097
O14: C7 1.425, H8 0.959
O16: C3 1.434, H9 0.958
C17: C7 1.532, H12 1.093, O18 1.417, C23 1.518
O18: H2 0.964, C17 1.417
C23: H1 1.092, C4 1.508, H11 1.093, C17 1.518

C7 [C@@H]: H19, O14, C17 clockwise seen from C6
C17 [C@@H]: H12, O18, C23 clockwise seen from C7

SMILES: OCC[C@@H](O)[C@@H](O)CCF

Atoms in the order of the SMILES: O16, C3, C6, C7, O14, C17, O18, C23, C4, F5

H1: at (-3.450, -0.225, 0.768)
O2: at (-1.405, -4.184, -0.663)
C3: at (0.565, 1.765, 1.043)
C4: at (0.533, 2.799, 0.104)
H5: at (-0.725, -2.015, -0.238)
C6: at (0.190, -1.844, -0.799)
H7: at (-1.294, -5.312, -3.356)
C8: at (-0.727, -4.397, -3.203)
H9: at (0.089, 2.630, -0.868)
S10: at (0.906, -0.263, -0.691)
C11: at (0.668, -2.841, -1.546)
H12: at (1.576, -2.803, -2.133)
H13: at (1.060, 4.850, -0.320)
H14: at (-1.794, 1.182, -0.345)
S15: at (-0.190, -4.392, -1.486)
H16: at (0.146, -4.381, -3.853)
H17: at (2.165, 3.432, 3.549)
H18: at (1.192, 1.205, 3.015)
C19: at (1.158, 1.999, 2.282)
F20: at (2.178, 5.438, 1.927)
C21: at (-1.496, 0.479, 0.424)
C22: at (1.704, 3.239, 2.592)
H23: at (0.134, -0.251, 1.579)
H24: at (-2.121, -1.005, 1.786)
C25: at (-2.403, -0.289, 1.024)
C26: at (-0.035, 0.418, 0.735)
C27: at (1.652, 4.238, 1.639)
C28: at (1.075, 4.043, 0.396)
H29: at (-1.353, -3.521, -3.362)

Bonds of each atom but hydrogen, with their lengths:
O2: S15 1.482
C3: C4 1.397, C19 1.393, C26 1.506
C4: C3 1.397, H9 1.082, C28 1.388
C6: H5 1.087, S10 1.739, C11 1.334
C8: H7 1.087, S15 1.799, H16 1.089, H29 1.088
S10: C6 1.739, C26 1.839
C11: C6 1.334, H12 1.082, S15 1.774
S15: O2 1.482, C8 1.799, C11 1.774
C19: C3 1.393, H18 1.081, C22 1.390
F20: C27 1.341
C21: H14 1.084, C25 1.331, C26 1.495
C22: H17 1.080, C19 1.390, C27 1.382
C25: H1 1.080, C21 1.331, H24 1.083
C26: C3 1.506, S10 1.839, C21 1.495, H23 1.090
C27: F20 1.341, C22 1.382, C28 1.384
C28: C4 1.388, H13 1.079, C27 1.384

Double bonds: O2=S15, C6=C11, C21=C25
Aromatic bonds: C3:C4, C3:C19, C4:C28, C19:C22, C22:C27, C27:C28

C26 [C@@H]: H23, S10, C3 clockwise seen from C21
C6=C11 E: S10 and S15 on opposite sides

SMILES: C=C[C@@H](S/C=C/[S@](C)=O)c1ccc(F)cc1

Atoms in the order of the SMILES: C25, C21, C26, S10, C6, C11, S15, C8, O2, C3, C19, C22, C27, F20, C28, C4